**Isomers of C50 with a closed shell (machine-learned potential, ±17 kJ/mol), calculated**

cage: C50 no. 42, C50 no. 21, C50 no. 200, C50 no. 100, C50 no. 226, C50 no. 85, C50 no. 178, C50 no. 180
pairs of pentagons that share an edge: 9, 12, 8, 8, 7, 10, 9, 11
roundness (shortest over longest axis): 0.69, 0.65, 0.88, 0.73, 0.75, 0.68, 0.79, 0.73
energy above the lowest C50 cage with a closed shell (kJ/mol): 402, 601, 217, 296, 181, 462, 374, 517

* * *

**Isomers of C50 with a closed shell (machine-learned potential, ±4 kcal/mol)**

cage         pairs of pentagons that share an edge  roundness (shortest over longest axis)  energy above the lowest C50 cage with a closed shell (kcal/mol)
C50 no. 264  6                                      0.89                                    19.5
C50 no. 177  8                                      0.76                                    69.0
C50 no. 171  9                                      0.80                                    83.6
C50 no. 97   9                                      0.69                                    91.2
C50 no. 123  9                                      0.71                                    101.2
C50 no. 53   10                                     0.67                                    112.2
C50 no. 36   11                                     0.60                                    147.7
C50 no. 60   12                                     0.67                                    163.6

* * *

**Isomers of C60 with a closed shell (machine-learned potential, ±17 kJ/mol)**

cage,pairs of pentagons that share an edge,roundness (shortest over longest axis),energy above the lowest C60 cage with a closed shell (kJ/mol)
C60 no. 1808,4,0.88,320
C60 no. 1640,4,0.80,414
C60 no. 1549,5,0.78,500
C60 no. 1667,6,0.81,611
C60 no. 776,7,0.71,666
C60 no. 1455,7,0.69,687
C60 no. 934,7,0.68,691
C60 no. 263,9,0.71,794
C60 no. 345,8,0.63,803
C60 no. 637,9,0.70,820
C60 no. 64,11,0.57,1031
C60 no. 43,14,0.47,1431